Isomers, computed (isolated molecules, 298.15 K, ±0.3 kcal/mol)

C15H24N4O4S:

isomer	ΔH relative to the lowest isomer listed (kcal/mol)
CC(C)(NC(=O)[C@H]1O[C@@H](C(C)(C)C)C[C@@H]1O)C(=O)Nc1nncs1	5.8
CC(C)(NC(=O)[C@H]1O[C@H](C(C)(C)C)C[C@H]1O)C(=O)Nc1nncs1	3.9
CC(C)(NC(=O)[C@H]1O[C@@H](C(C)(C)C)C[C@H]1O)C(=O)Nc1nncs1	0.0
CC(C)(NC(=O)[C@H]1O[C@H](C(C)(C)C)C[C@@H]1O)C(=O)Nc1nncs1	6.3

C4H10N2O:

isomer	ΔH relative to the lowest isomer listed (kcal/mol)
ON1CCNCC1	52.4
N[C@H]1CNCCO1	20.3
CCNCC(N)=O	1.0
CC(=N)OCCN	17.3
N[C@H]1CCN(O)C1	49.8
NN1CCOCC1	45.3
CCOC(=N)CN	18.7
CNCNC(C)=O	6.1
NN1CC[C@H](O)C1	39.1
CC(=O)CNCN	17.2
CCNC(=O)CN	0.0
NCCNCC=O	27.7

C7H7F3O4:

isomer	ΔH relative to the lowest isomer listed (kcal/mol)
CC(=O)OC(=O)/C=C\[C@H](O)C(F)(F)F	0.6
CC(=O)OC(=O)/C=C/[C@H](O)C(F)(F)F	0.0

C9H6ClN:

isomer	ΔH relative to the lowest isomer listed (kcal/mol)
N#Cc1ccc(/C=C/Cl)cc1	0.0
N#Cc1ccc(/C=C\Cl)cc1	0.8

C14H14O:

isomer	ΔH relative to the lowest isomer listed (kcal/mol)
C#C[C@H]1CCC=C[C@H]1Oc1ccccc1	1.7
C#C[C@H]1CCC=C[C@@H]1Oc1ccccc1	0.0

C13H13N3O3:

isomer	ΔH relative to the lowest isomer listed (kcal/mol)
N#Cc1ccc2c(c1)N(CCO)[C@H](C=O)[C@H]2/C=N\O	0.0
N#Cc1ccc2c(c1)N(CCO)[C@H](C=O)[C@@H]2/C=N/O	1.3
N#Cc1ccc2c(c1)N(CCO)[C@H](C=O)[C@@H]2/C=N\O	2.7
N#Cc1ccc2c(c1)N(CCO)[C@H](C=O)[C@H]2/C=N/O	0.4